Geometry and vibrations, computed (isolated molecules, Å, at the energy minimum):

COCBCCOC, C5H13BO2:

Frequencies (harmonic, cm-1): 44, 58, 105, 133, 146, 183, 227, 231, 274, 326, 377, 492, 582, 598, 700, 795, 882, 911, 984, 994, 1041, 1082, 1140, 1160, 1174, 1180, 1190, 1200, 1223, 1251, 1262, 1304, 1337, 1366, 1411, 1425, 1457, 1479, 1484, 1499, 1502, 1513, 1524, 1532, 2583, 2963, 2984, 2990, 2999, 3008, 3020, 3024, 3050, 3055, 3102, 3133, 3141
Zero-point energy: 114.1 kcal/mol
Entropy at 298.15 K (vibrations below 60 cm^-1 counted as 60): 420.1 J/(mol K)
Rotational constants (GHz): 3.184, 1.073, 0.934

21
COCBCCOC C5H13BO2
C 1.83 -1.75 0.48
O 1.67 -1.15 1.74
C 0.29 -1.00 2.07
B -0.46 0.20 1.41
C 0.23 1.33 0.57
C -0.55 1.53 -0.71
O -0.67 0.26 -1.32
C -1.41 0.32 -2.51
H 2.89 -1.78 0.26
H 1.44 -2.78 0.49
H 1.31 -1.19 -0.31
H -0.24 -1.95 1.91
H 0.24 -0.83 3.15
H -1.63 0.29 1.64
H 0.19 2.25 1.16
H 1.28 1.12 0.36
H -1.55 1.93 -0.50
H -0.04 2.22 -1.40
H -2.43 0.68 -2.33
H -1.46 -0.69 -2.92
H -0.93 0.98 -3.24

COc1ccc(/C=C(/C)Oc2ccccc2)cc1, C16H16O2:

Frequencies (harmonic, cm-1): 14, 24, 33, 61, 107, 120, 137, 184, 203, 216, 235, 270, 295, 312, 386, 413, 419, 422, 447, 486, 510, 522, 536, 602, 621, 640, 661, 703, 733, 764, 785, 800, 826, 840, 843, 863, 889, 909, 938, 962, 979, 981, 998, 1017, 1029, 1037, 1044, 1069, 1084, 1097, 1132, 1170, 1179, 1183, 1186, 1199, 1213, 1245, 1257, 1291, 1322, 1334, 1341, 1352, 1375, 1417, 1451, 1480, 1481, 1491, 1499, 1506, 1518, 1527, 1553, 1620, 1639, 1648, 1660, 1728, 3021, 3036, 3090, 3098, 3141, 3157, 3164, 3174, 3184, 3190, 3201, 3205, 3206, 3213, 3213, 3237
Zero-point energy: 175.3 kcal/mol
Entropy at 298.15 K (vibrations below 60 cm^-1 counted as 60): 536.7 J/(mol K)
Rotational constants (GHz): 0.687, 0.224, 0.188

34
COc1ccc(/C=C(/C)Oc2ccccc2)cc1 C16H16O2
C -2.15 -4.46 1.86
O -1.03 -3.96 2.55
C -0.63 -2.69 2.23
C 0.49 -2.22 2.91
C 0.97 -0.95 2.66
C 0.35 -0.10 1.72
C 0.95 1.22 1.50
C 0.68 2.14 0.57
C 1.38 3.45 0.44
O -0.36 1.97 -0.33
C -0.03 1.68 -1.63
C -0.99 1.96 -2.59
C -0.73 1.66 -3.92
C 0.49 1.09 -4.29
C 1.44 0.82 -3.32
C 1.19 1.11 -1.98
C -0.78 -0.59 1.05
C -1.27 -1.87 1.31
H -1.98 -4.49 0.78
H -2.30 -5.47 2.23
H -3.04 -3.87 2.07
H 0.97 -2.86 3.64
H 1.84 -0.59 3.19
H 1.74 1.48 2.19
H 2.19 3.53 1.15
H 0.68 4.27 0.60
H 1.79 3.56 -0.57
H -1.93 2.41 -2.29
H -1.48 1.87 -4.67
H 0.69 0.86 -5.33
H 2.38 0.37 -3.60
H 1.92 0.88 -1.22
H -1.29 0.03 0.34
H -2.14 -2.21 0.77

COc1ccc(/C=C(\C)Oc2ccccc2)cc1, C16H16O2:

Frequencies (harmonic, cm-1): 25, 34, 35, 67, 96, 104, 136, 194, 216, 224, 252, 264, 274, 330, 383, 420, 425, 448, 449, 464, 510, 527, 534, 593, 619, 637, 647, 705, 731, 766, 784, 805, 825, 834, 842, 856, 889, 910, 924, 957, 978, 981, 998, 1016, 1030, 1033, 1044, 1066, 1083, 1097, 1127, 1170, 1179, 1183, 1185, 1196, 1213, 1244, 1266, 1288, 1322, 1336, 1339, 1353, 1362, 1422, 1447, 1480, 1490, 1492, 1493, 1507, 1518, 1528, 1554, 1620, 1639, 1648, 1663, 1724, 3021, 3039, 3089, 3105, 3146, 3158, 3164, 3177, 3183, 3190, 3192, 3200, 3206, 3206, 3213, 3220
Zero-point energy: 175.2 kcal/mol
Entropy at 298.15 K (vibrations below 60 cm^-1 counted as 60): 536.4 J/(mol K)
Rotational constants (GHz): 1.509, 0.144, 0.141

34
COc1ccc(/C=C(\C)Oc2ccccc2)cc1 C16H16O2
C 1.12 -4.01 -4.57
O 2.03 -3.13 -3.93
C 1.61 -2.54 -2.78
C 2.52 -1.67 -2.18
C 2.19 -1.02 -1.01
C 0.94 -1.20 -0.40
C 0.63 -0.49 0.85
C -0.54 0.05 1.20
C -1.80 0.11 0.41
O -0.64 0.57 2.48
C -0.82 1.92 2.61
C -0.47 2.83 1.62
C -0.66 4.19 1.85
C -1.19 4.64 3.05
C -1.54 3.72 4.03
C -1.36 2.36 3.82
C 0.05 -2.09 -1.01
C 0.37 -2.75 -2.19
H 0.87 -4.85 -3.92
H 1.62 -4.37 -5.46
H 0.20 -3.48 -4.86
H 3.48 -1.52 -2.65
H 2.90 -0.35 -0.55
H 1.45 -0.37 1.56
H -2.26 1.10 0.52
H -1.62 -0.07 -0.65
H -2.52 -0.62 0.78
H -0.04 2.48 0.69
H -0.38 4.90 1.08
H -1.33 5.70 3.22
H -1.95 4.06 4.97
H -1.62 1.63 4.57
H -0.91 -2.29 -0.54
H -0.34 -3.43 -2.62